Bond lengths and angles (computed, isolated molecules, atoms numbered as in the SMILES, hydrogens last)

C=Cc1c[nH]c(C(C)C)n1:

{"bond": "C1=C2", "length_angstrom": 1.336}
{"bond": "C2-C3", "length_angstrom": 1.454}
{"bond": "C3:C4", "length_angstrom": 1.371}
{"bond": "C4:N5", "length_angstrom": 1.376}
{"bond": "N5:C6", "length_angstrom": 1.363}
{"bond": "C6-C7", "length_angstrom": 1.496}
{"bond": "C7-C8", "length_angstrom": 1.527}
{"bond": "C7-C9", "length_angstrom": 1.527}
{"bond": "C6:N10", "length_angstrom": 1.311}
{"bond": "N10:C3", "length_angstrom": 1.382}
{"bond": "C1-H11", "length_angstrom": 1.079}
{"bond": "C1-H12", "length_angstrom": 1.080}
{"bond": "C2-H13", "length_angstrom": 1.083}
{"bond": "C4-H14", "length_angstrom": 1.074}
{"bond": "N5-H15", "length_angstrom": 1.003}
{"bond": "C7-H16", "length_angstrom": 1.094}
{"bond": "C8-H17", "length_angstrom": 1.089}
{"bond": "C8-H18", "length_angstrom": 1.090}
{"bond": "C8-H19", "length_angstrom": 1.089}
{"bond": "C9-H20", "length_angstrom": 1.090}
{"bond": "C9-H21", "length_angstrom": 1.089}
{"bond": "C9-H22", "length_angstrom": 1.089}

{"angle": "C1-C2-C3", "value_degrees": 123.9}
{"angle": "C2-C3-C4", "value_degrees": 127.4}
{"angle": "C2-C3-N10", "value_degrees": 122.8}
{"angle": "C4-C3-N10", "value_degrees": 109.8}
{"angle": "C3-C4-N5", "value_degrees": 105.4}
{"angle": "C4-N5-C6", "value_degrees": 107.6}
{"angle": "N5-C6-C7", "value_degrees": 123.2}
{"angle": "N5-C6-N10", "value_degrees": 111.2}
{"angle": "C7-C6-N10", "value_degrees": 125.6}
{"angle": "C6-C7-C8", "value_degrees": 110.2}
{"angle": "C6-C7-C9", "value_degrees": 110.3}
{"angle": "C8-C7-C9", "value_degrees": 110.9}
{"angle": "C6-N10-C3", "value_degrees": 106.0}

C=Cc1c[nH]c(Cl)n1:

{"bond": "C1=C2", "length_angstrom": 1.335}
{"bond": "C2-C3", "length_angstrom": 1.453}
{"bond": "C3:C4", "length_angstrom": 1.370}
{"bond": "C4:N5", "length_angstrom": 1.377}
{"bond": "N5:C6", "length_angstrom": 1.356}
{"bond": "C6-Cl7", "length_angstrom": 1.703}
{"bond": "C6:N8", "length_angstrom": 1.298}
{"bond": "N8:C3", "length_angstrom": 1.388}
{"bond": "C1-H9", "length_angstrom": 1.080}
{"bond": "C1-H10", "length_angstrom": 1.079}
{"bond": "C2-H11", "length_angstrom": 1.083}
{"bond": "C4-H12", "length_angstrom": 1.074}
{"bond": "N5-H13", "length_angstrom": 1.003}

{"angle": "C1-C2-C3", "value_degrees": 123.9}
{"angle": "C2-C3-C4", "value_degrees": 127.5}
{"angle": "C2-C3-N8", "value_degrees": 122.4}
{"angle": "C4-C3-N8", "value_degrees": 110.0}
{"angle": "C3-C4-N5", "value_degrees": 105.7}
{"angle": "C4-N5-C6", "value_degrees": 106.2}
{"angle": "N5-C6-Cl7", "value_degrees": 120.6}
{"angle": "N5-C6-N8", "value_degrees": 113.4}
{"angle": "Cl7-C6-N8", "value_degrees": 126.1}
{"angle": "C6-N8-C3", "value_degrees": 104.7}